## Geometry (computed, gas phase, Å, at the energy minimum)

### O=C[C@H](/C=C/C1CCC1)c1ccncc1, C13H15NO

Rotational constants (GHz): 0.781, 0.358, 0.285

30
O=C[C@H](/C=C/C1CCC1)c1ccncc1 C13H15NO
H 2.0334 1.1213 2.6021
C 1.8701 0.9404 0.4627
C 1.9063 1.6409 1.6618
C -2.6742 -0.9118 -1.3798
C 0.7460 -1.2911 0.0401
C -2.8990 -1.4874 0.6717
H -4.7430 -0.8095 -0.4586
H 1.6574 1.1865 -1.6700
O 3.0847 -1.6895 -1.4370
H -0.6134 0.2887 0.2712
H 0.8806 -2.3336 -0.2245
H 1.7914 3.5869 2.5678
N 1.6086 3.7393 0.5278
H 2.3381 -0.8959 1.4024
H -2.9874 -2.3139 1.3732
C 1.7025 1.6786 -0.7073
C 3.1587 -0.9161 -0.5165
C -3.8568 -1.4339 -0.5370
H 1.4505 3.6497 -1.5197
C -1.7103 -1.5120 -0.3242
C 2.0064 -0.5602 0.4106
H 4.1080 -0.4018 -0.2821
C 1.5794 3.0587 -0.6224
H -1.4660 -2.5428 -0.5865
C 1.7693 3.0254 1.6427
H -2.6281 0.1777 -1.3574
C -0.4774 -0.7608 0.0226
H -4.1521 -2.4343 -0.8497
H -2.5731 -1.2528 -2.4076
H -2.9106 -0.5468 1.2237

### O=C[C@H](/C=C\C1CCC1)c1ccncc1, C13H15NO

Rotational constants (GHz): 0.701, 0.499, 0.339

30
O=C[C@H](/C=C\C1CCC1)c1ccncc1 C13H15NO
C -1.4090 0.8766 0.9935
H -2.6186 2.7319 1.1007
C -0.8980 1.8214 -1.3002
H -2.1996 0.3817 0.4170
C -0.0265 2.4692 -2.1688
H 0.3069 -3.7545 0.6497
H -0.9851 -3.5551 -0.5508
H 1.8538 -3.7681 -1.3156
C -2.1153 1.9940 1.7507
H -1.8832 1.5299 -1.6408
C 0.0646 -1.6544 0.1120
H 1.1863 1.7377 1.3471
C -0.4805 1.5396 -0.0039
C 1.4997 -1.6899 -0.4822
H 1.8242 -0.8252 -1.0574
C 0.8037 1.9382 0.3562
H 0.7148 -2.7563 -2.2217
C -0.0290 -3.1675 -0.2057
N 1.2072 2.8501 -1.8339
H 0.3525 -1.8332 2.2746
H -0.3348 2.6902 -3.1827
H 2.5997 2.8963 -0.3230
C 1.1086 -2.9812 -1.2316
C 1.5976 2.5815 -0.5842
H 2.2285 -1.8949 0.3026
O -2.1356 2.1083 2.9485
C -0.1075 -1.2048 1.5176
C -0.7427 -0.1011 1.9220
H -0.5848 -1.0978 -0.5653
H -0.7978 0.1375 2.9757

### Cc1cc(S(=O)(=O)CCl)cnn1, C6H7ClN2O2S

Rotational constants (GHz): 1.094, 0.533, 0.456

19
Cc1cc(S(=O)(=O)CCl)cnn1 C6H7ClN2O2S
Cl 1.4219 1.4688 -2.3006
H 0.0647 1.1786 3.4599
C -0.8258 0.6438 1.5912
H -0.1885 2.5309 2.3633
C -0.0465 -0.6695 -0.2105
C 0.2487 0.2015 0.8077
C 1.1318 -0.2194 -2.6963
C -0.6205 1.5982 2.7244
H 1.9059 -0.5825 -3.3687
O 0.8269 -2.5776 -1.7416
H -1.5733 1.8066 3.2004
H 0.1478 -0.3318 -3.1414
S 1.2240 -1.2888 -1.2647
H -1.6536 -1.7709 -1.1570
O 2.4784 -1.0787 -0.6167
N -2.0786 0.2457 1.3651
C -1.3732 -1.0632 -0.3896
H 1.2644 0.5202 0.9954
N -2.3546 -0.6119 0.3799

### N[C@H]1C[C@@H](CO)OC1=O, C5H9NO3

Rotational constants (GHz): 2.757, 1.225, 1.036

18
N[C@H]1C[C@@H](CO)OC1=O C5H9NO3
C -0.2262 -0.5910 2.1626
C -0.2712 0.4407 -1.4000
H 1.6814 -0.6239 1.8870
H -1.1102 1.1001 -1.6424
H -1.5134 0.7796 1.1357
C 0.7199 1.2936 -0.6121
O 0.4681 1.1685 0.7156
H -1.6992 -0.9747 -0.5266
H 1.0221 -0.7282 -2.4284
N 0.2295 -0.1302 -2.6276
C -0.7024 -0.5769 -0.3588
H -0.9952 -1.3411 2.3429
O 1.6028 1.9761 -1.0412
H 0.5742 0.6072 -3.2293
C -0.5996 0.2145 0.9378
H -0.1821 0.0713 3.0302
O 0.9905 -1.2836 1.9883
H 0.0111 -1.4021 -0.3338

### c1ccc(CS[C@H]2CNCC[C@H]3CNCC[C@H]3C2)cc1, C17H26N2S

Rotational constants (GHz): 0.405, 0.258, 0.219

46
c1ccc(CS[C@H]2CNCC[C@H]3CNCC[C@H]3C2)cc1 C17H26N2S
H 2.2823 -2.8874 0.3976
C -0.8460 -1.9535 1.3126
H 0.3916 3.7074 1.9733
C -0.6021 0.6518 1.0603
C 1.5873 -1.3379 -3.0374
C -1.4562 1.8820 1.4012
H -0.4283 -0.5541 2.8779
H 1.0240 1.7886 0.2966
C 1.3036 -2.4570 0.1786
H 0.8689 -3.0245 -0.6579
S 2.6347 -0.8277 -1.6369
C -0.9195 -1.4028 -2.9045
H 1.1586 1.0436 3.2442
H 1.0576 1.3203 -3.2215
C 0.2536 2.9185 2.7184
H -0.8550 -2.4812 -2.8281
H 1.9069 -0.6870 1.8086
H -2.5131 1.6101 1.3914
N 0.4947 -2.5361 1.3893
H -1.1449 2.4372 -3.1574
H 2.1710 -1.0682 -3.9179
H 0.4634 3.3574 3.6938
H 2.8670 0.3253 0.7414
C -2.2484 0.6064 -2.9407
H -3.0600 -1.3700 -2.7405
C 0.8839 1.0639 1.1092
C -1.0850 1.3602 -3.0861
N -1.1501 2.5245 2.6725
H -1.2207 -1.9302 0.2793
H -1.3100 2.6355 0.6211
H -0.8674 0.4002 0.0272
C 1.8679 -0.0882 0.8973
H -1.5120 -2.6140 1.8694
H 1.4621 -2.4197 -3.0385
C 1.4724 -1.0078 -0.2608
C 1.2107 1.7693 2.4260
C 0.1525 0.7333 -3.1358
C 0.2483 -0.6574 -3.0456
C -2.1634 -0.7767 -2.8527
H 0.5209 -0.6712 -0.6647
C -0.9812 -0.5538 1.9357
H -2.0384 -0.4392 2.1971
H 2.2415 2.1332 2.3970
H -1.3428 1.8812 3.4318
H -3.2108 1.0960 -2.8985
H 0.4297 -3.5005 1.6767

### c1ccc(CS[C@H]2CNCC[C@@H]3CNCC[C@H]3C2)cc1, C17H26N2S

Rotational constants (GHz): 0.463, 0.208, 0.160

46
c1ccc(CS[C@H]2CNCC[C@@H]3CNCC[C@H]3C2)cc1 C17H26N2S
H 3.0355 0.3265 1.2257
C -0.3659 0.6653 -1.2252
C -2.9872 1.8486 -0.0202
C -4.9521 0.4924 -0.4073
C 1.1970 -2.0819 2.3494
H -3.7154 -0.0545 2.6985
C 1.1774 -0.4158 0.4802
C 0.2631 -0.1365 -2.3756
C -4.0301 1.4308 -0.8495
H -4.1021 1.8357 -1.8508
H -1.2414 0.1090 -0.8769
S -0.9855 2.2310 -1.9101
H 1.3903 1.5517 -0.4305
H -0.4536 -0.7945 1.8411
H -2.0828 1.6215 1.9104
C -1.9718 2.8402 -0.5107
C 2.7069 -0.4231 0.4975
C 3.3545 -0.0775 -0.8525
C 0.5987 0.8957 -0.0704
H -5.5575 -0.7839 1.2137
H 3.4205 1.0043 -0.9709
H 2.3343 -1.6448 -1.9690
H 3.0352 -2.8766 2.7214
C -4.8422 -0.0492 0.8720
H 0.8188 -2.8815 1.6915
H 4.3851 -0.4433 -0.8223
H -1.3150 3.1481 0.3016
H 0.9274 0.0330 2.5703
C -3.8085 0.3598 1.7040
H 2.8897 -2.5564 0.2979
H 3.4767 -0.6826 -2.8870
H -0.3480 0.0171 -3.2662
H -2.4575 3.7350 -0.9001
H 0.0852 1.4306 0.7308
C 3.1880 -1.7736 1.0171
H -5.7552 0.1790 -1.0595
C 0.6386 -0.7538 1.8682
N 2.6529 -2.0177 2.3508
H 0.1929 -1.2034 -2.1331
H 1.7521 0.2927 -3.6749
C 2.6973 -0.6199 -2.1270
H 0.8673 -1.2389 -0.1734
H 0.8577 -2.2986 3.3622
N 1.6389 0.2345 -2.6766
H 4.2772 -1.7797 1.0774
C -2.8873 1.3051 1.2581